Calculated bonds broken and formed (isolated molecules, 298.15 K, bond dissociation enthalpies in kcal/mol, ±0.6 kcal/mol)

c1ncc2c(n1)C1CCCCC1CCCN2 + ClCl → Clc1ncnc2c1NCCCC1CCCCC21 + Cl: ΔH -27.4 kcal/mol
  broken: C-H in c1ncc2c(n1)C1CCCCC1CCCN2 105.9, Cl-Cl in ClCl 57.8
  formed: C-Cl in Clc1ncnc2c1NCCCC1CCCCC21 88.1, H-Cl in Cl 103.0

CCCOC(=O)c1cccc(Cl)c1 + O → CCCOC(=O)O + Clc1ccccc1: ΔH 1.3 kcal/mol
  broken: C-C in CCCOC(=O)c1cccc(Cl)c1 107.2, O-H in O 118.6
  formed: C-O in CCCOC(=O)O 111.6, C-H in Clc1ccccc1 112.9

N#Cc1ccc(NC(=S)NS)cc1 + S → N#Cc1ccc(S)cc1 + NC(=S)NS: ΔH -0.9 kcal/mol
  broken: C-N in N#Cc1ccc(NC(=S)NS)cc1 96.0, S-H in S 90.9
  formed: C-S in N#Cc1ccc(S)cc1 88.1, N-H in NC(=S)NS 99.7